## Vibrations of CC(=O)N[C@@H]1CCN[C@@H]2CCC[C@@]21OC(F)(F)F, C11H17F3N2O2, calculated (gas phase, harmonic)

Frequencies (harmonic, cm-1): 31, 48, 50, 73, 84, 95, 129, 152, 194, 206, 213, 243, 254, 299, 346, 352, 378, 379, 417, 429, 474, 493, 514, 555, 602, 622, 631, 648, 670, 697, 702, 782, 792, 829, 860, 878, 916, 918, 943, 964, 990, 993, 1008, 1028, 1042, 1059, 1069, 1110, 1129, 1144, 1158, 1164, 1185, 1191, 1210, 1230, 1242, 1254, 1272, 1288, 1296, 1306, 1323, 1330, 1347, 1353, 1357, 1375, 1378, 1402, 1412, 1417, 1476, 1478, 1488, 1494, 1496, 1501, 1512, 1519, 1547, 1746, 2954, 2988, 3046, 3056, 3059, 3067, 3085, 3094, 3096, 3112, 3116, 3131, 3133, 3147, 3159, 3538, 3662
Zero-point energy: 7.850 eV
Entropy at 298.15 K (vibrations below 60 cm^-1 counted as 60): 550.4 J/(mol K)
Rotational constants (GHz): 0.501, 0.421, 0.268